**Computed proton affinities (isolated molecules, 298.15 K, machine-learned potential, ±0.02 eV)**

NC(=O)c1coc(C(=O)O)n1:

{"ion_formed": "NC(=[OH+])c1coc(C(=O)O)n1", "atom": "O", "proton_affinity_ev": 8.896}
{"ion_formed": "NC(=O)c1coc(C(=O)O)[nH+]1", "atom": "N", "proton_affinity_ev": 8.872}
{"ion_formed": "NC(=O)c1coc(C(O)=[OH+])n1", "atom": "O", "proton_affinity_ev": 8.172}
{"ion_formed": "NC(=O)c1coc(C(=O)[OH2+])n1", "atom": "O", "proton_affinity_ev": 7.233}

COC(=O)c1ccc(C#N)nc1:

{"ion_formed": "COC(=O)c1ccc(C#N)[nH+]c1", "atom": "N", "proton_affinity_ev": 9.008}
{"ion_formed": "COC(=O)c1ccc(C#[NH+])nc1", "atom": "N", "proton_affinity_ev": 8.227}
{"ion_formed": "COC(=[OH+])c1ccc(C#N)nc1", "atom": "O", "proton_affinity_ev": 8.165}
{"ion_formed": "C[OH+]C(=O)c1ccc(C#N)nc1", "atom": "O", "proton_affinity_ev": 7.281}

N#CCCc1cccc(C#N)c1:

{"ion_formed": "N#CCCc1cccc(C#[NH+])c1", "atom": "N", "proton_affinity_ev": 8.492}
{"ion_formed": "N#Cc1cccc(CCC#[NH+])c1", "atom": "N", "proton_affinity_ev": 8.156}